# Molecules in contact, calculated (gas phase, best geometry found, against the relaxed molecules far apart, ±0.4 kJ/mol)

pair                                                        binding energy (kJ/mol)
C=C/C=N/CO with hydrogen sulfide (S)                        6
guanidinium (NC(N)=[NH2+]) with chlorobenzene (Clc1ccccc1)  58